## Calculated vibrations of CC(=O)N[C@H]1C[C@@H](C#N)C[C@]1(Br)Cc1ccccc1, C15H17BrN2O (isolated molecules, harmonic)

Vibrational wavenumbers, cm⁻¹: 24, 36, 43, 54, 64, 71, 80, 93, 116, 168, 174, 200, 218, 241, 247, 291, 330, 355, 414, 423, 456, 473, 498, 511, 548, 566, 577, 628, 632, 647, 656, 668, 718, 774, 806, 813, 843, 869, 908, 938, 948, 976, 996, 1006, 1012, 1013, 1020, 1023, 1048, 1051, 1061, 1082, 1109, 1130, 1159, 1174, 1181, 1207, 1213, 1229, 1238, 1264, 1272, 1285, 1306, 1328, 1340, 1346, 1362, 1368, 1373, 1387, 1410, 1478, 1484, 1487, 1489, 1497, 1501, 1535, 1554, 1632, 1652, 1742, 2292, 3050, 3058, 3064, 3071, 3081, 3086, 3102, 3134, 3136, 3137, 3161, 3166, 3181, 3188, 3198, 3208, 3622
Zero-point energy: 184.5 kcal/mol
Entropy at 298.15 K (vibrations below 60 cm^-1 counted as 60): 594.6 J/(mol K)
Rotational constants (GHz): 0.364, 0.244, 0.191